Calculated bonds broken and formed (isolated molecules, 298.15 K, bond dissociation enthalpies in kcal/mol, from a machine-learned potential, ±0.6 kcal/mol)

CC(C)c1cccc(NCS(C)(=O)=O)c1 + S → CS + CCc1cccc(NCS(C)(=O)=O)c1; broken C-C in CC(C)c1cccc(NCS(C)(=O)=O)c1 76.9, S-H in S 90.9; formed C-S in CS 74.4, C-H in CCc1cccc(NCS(C)(=O)=O)c1 87.7; ΔH 167.8 - 162.1 = 5.7 kcal/mol

CC(C)c1cccc(NCS)c1 + OO → CC(O)c1cccc(NCS)c1 + CO; broken C-C in CC(C)c1cccc(NCS)c1 76.7, O-O in OO 50.1; formed C-O in CC(O)c1cccc(NCS)c1 82.7, C-O in CO 91.8; ΔH 126.8 - 174.5 = -47.7 kcal/mol

CC(C)c1cccc(NC[N+](=O)[O-])c1 + S → CC(C)S + O=[N+]([O-])CNc1ccccc1; broken C-C in CC(C)c1cccc(NC[N+](=O)[O-])c1 101.4, S-H in S 90.9; formed C-S in CC(C)S 73.7, C-H in O=[N+]([O-])CNc1ccccc1 112.8; ΔH 192.3 - 186.5 = 5.8 kcal/mol

CCCNc1cccc(C(=O)O)c1 + Br → O=C(O)c1cccc(NCBr)c1 + CC; broken C-C in CCCNc1cccc(C(=O)O)c1 80.5, Br-H in Br 87.2; formed C-Br in O=C(O)c1cccc(NCBr)c1 65.1, C-H in CC 101.0; ΔH 167.7 - 166.1 = 1.6 kcal/mol

CCCNc1cccc(C)c1 + CCl → CCNc1cccc(C)c1 + CCCl; broken C-C in CCCNc1cccc(C)c1 80.1, C-Cl in CCl 83.6; formed C-C in CCNc1cccc(C)c1 81.1, C-Cl in CCCl 84.7; ΔH 163.7 - 165.8 = -2.1 kcal/mol

CCCNc1cccc(C=O)c1 + Cl → O=Cc1cccc(NCCCCl)c1 + [H][H]; broken C-H in CCCNc1cccc(C=O)c1 101.2, Cl-H in Cl 103.0; formed C-Cl in O=Cc1cccc(NCCCCl)c1 84.6, H-H in [H][H] 104.1; ΔH 204.2 - 188.7 = 15.5 kcal/mol